Conformers (computed, isolated molecules, atoms numbered as in the SMILES, hydrogens last, from a machine-learned potential, ±0.004 eV)

OCC[C@H](CO)c1cccs1

conformer	shape	relative energy (eV)
1	H12-O1-C2-C3 175°; O1-C2-C3-C4 80°; C2-C3-C4-C5 -67°; C3-C4-C5-O6 72°; C4-C5-O6-H20 -70°; hydrogen bond O6-H···O1 1.85 Å	0.000
2	H12-O1-C2-C3 -69°; O1-C2-C3-C4 78°; C2-C3-C4-C5 -67°; C3-C4-C5-O6 73°; C4-C5-O6-H20 171°; hydrogen bond O1-H···O6 1.86 Å	0.021
3	H12-O1-C2-C3 -177°; O1-C2-C3-C4 -54°; C2-C3-C4-C5 -54°; C3-C4-C5-O6 -54°; C4-C5-O6-H20 -67°	0.023
4	H12-O1-C2-C3 177°; O1-C2-C3-C4 179°; C2-C3-C4-C5 -172°; C3-C4-C5-O6 -64°; C4-C5-O6-H20 -63°	0.056
5	H12-O1-C2-C3 -64°; O1-C2-C3-C4 -180°; C2-C3-C4-C5 -176°; C3-C4-C5-O6 176°; C4-C5-O6-H20 59°	0.060

CCCCCCC=O

conformer	shape	relative energy (eV)
1	C1-C2-C3-C4 57°; C2-C3-C4-C5 60°; C3-C4-C5-C6 179°; C4-C5-C6-C7 72°; C5-C6-C7-O8 7°	0.000
2	C1-C2-C3-C4 -176°; C2-C3-C4-C5 -64°; C3-C4-C5-C6 -176°; C4-C5-C6-C7 180°; C5-C6-C7-O8 0°	0.005
3	C1-C2-C3-C4 180°; C2-C3-C4-C5 -178°; C3-C4-C5-C6 -180°; C4-C5-C6-C7 66°; C5-C6-C7-O8 -126°	0.007
4	C1-C2-C3-C4 -180°; C2-C3-C4-C5 -179°; C3-C4-C5-C6 -180°; C4-C5-C6-C7 176°; C5-C6-C7-O8 121°	0.010
5	C1-C2-C3-C4 -59°; C2-C3-C4-C5 -59°; C3-C4-C5-C6 -175°; C4-C5-C6-C7 180°; C5-C6-C7-O8 1°	0.018

O=C(Cn1cnnn1)OCN1CC[C@H]2[C@H](C(=O)O)S[C@H]2CC1

conformer	shape	relative energy (eV)
1	O1-C2-C3-N4 -16°; C2-C3-N4-C5 58°; O1-C2-O9-C10 -1°; C2-O9-C10-N11 177°; O9-C10-N11-C12 -76°	0.000
2	O1-C2-C3-N4 16°; C2-C3-N4-C5 -55°; O1-C2-O9-C10 0°; C2-O9-C10-N11 -177°; O9-C10-N11-C12 67°	0.038
3	O1-C2-C3-N4 10°; C2-C3-N4-C5 -59°; O1-C2-O9-C10 1°; C2-O9-C10-N11 99°; O9-C10-N11-C12 63°	0.043
4	O1-C2-C3-N4 -180°; C2-C3-N4-C5 -83°; O1-C2-O9-C10 -6°; C2-O9-C10-N11 -82°; O9-C10-N11-C12 -79°	0.088
5	O1-C2-C3-N4 99°; C2-C3-N4-C5 -73°; O1-C2-O9-C10 -18°; C2-O9-C10-N11 -76°; O9-C10-N11-C12 -74°	0.125

O=C(Cn1cnnn1)OCN1CC[C@H]2[C@H](CC1)S[C@@H]2C(=O)O

conformer	shape	relative energy (eV)
1	O1-C2-C3-N4 -147°; C2-C3-N4-C5 -100°; O1-C2-O9-C10 14°; C2-O9-C10-N11 100°; O9-C10-N11-C12 62°	0.000
2	O1-C2-C3-N4 13°; C2-C3-N4-C5 -62°; O1-C2-O9-C10 0°; C2-O9-C10-N11 -179°; O9-C10-N11-C12 67°	0.066
3	O1-C2-C3-N4 -16°; C2-C3-N4-C5 60°; O1-C2-O9-C10 1°; C2-O9-C10-N11 100°; O9-C10-N11-C12 -72°	0.112
4	O1-C2-C3-N4 -170°; C2-C3-N4-C5 -87°; O1-C2-O9-C10 4°; C2-O9-C10-N11 170°; O9-C10-N11-C12 -68°	0.115
5	O1-C2-C3-N4 -175°; C2-C3-N4-C5 -87°; O1-C2-O9-C10 2°; C2-O9-C10-N11 -104°; O9-C10-N11-C12 -61°	0.141